# Geometry, computed (gas phase, Å, at the energy minimum)

## CC[C@]12CC[C@]1([C@H](O)c1cnns1)CC[C@H]2Br, C12H17BrN2OS

Rotational constants (GHz): 0.566, 0.237, 0.197

34
C12H17BrN2OS
S -3.6216 -0.1857 2.4933
N -3.9082 1.2777 3.2611
H 1.2946 1.5132 -1.6208
H 2.4900 0.5926 -0.7459
H -0.6362 1.9712 -1.1705
O -2.1956 -1.3769 0.2863
Br 0.4141 -3.2493 -0.0205
H -1.7341 -2.1820 0.0242
H 1.5077 1.3613 0.9603
C -0.6826 -0.1577 -1.8360
H -2.1096 1.1354 -0.6497
C 1.6759 -0.8377 1.1378
C 2.2458 -0.0284 -2.7739
N -2.9491 2.1140 3.0556
C 0.5408 -0.4100 -0.9071
C 0.8834 0.5175 1.2445
C -0.2431 0.2547 0.2369
H 1.4186 -1.4996 1.9615
H -1.1063 2.2464 2.0504
C 1.3290 -1.5224 -0.2306
C -1.2739 -0.6004 1.0309
H -0.4468 0.1080 -2.8628
H 1.4886 -0.0934 -3.5526
H -1.4398 -0.9313 -1.8193
C -1.0515 1.0151 -0.8662
H 0.5533 0.6763 2.2692
H -0.7321 -1.2613 1.7136
H 2.6810 -1.0204 -2.6547
C -2.1280 0.3160 1.8695
C -1.9436 1.6101 2.2838
H 2.7502 -0.6690 1.1956
C 1.6741 0.5047 -1.4636
H 3.0334 0.6320 -3.1333
H 2.2216 -1.8206 -0.7671

## CC[C@]12CC[C@]1([C@@H](O)c1cnns1)CC[C@H]2Br, C12H17BrN2OS

Rotational constants (GHz): 0.584, 0.232, 0.200

34
C12H17BrN2OS
H 1.7563 2.2065 -0.3488
N 0.0124 2.1509 4.5167
Br 2.6182 0.6101 -1.7922
H 0.4060 -2.5912 -2.8700
H -1.1740 -3.3416 -2.6970
H -0.1479 -0.7483 2.2970
S -1.3750 2.3532 2.4900
C -0.3199 1.1901 -1.9347
H -1.4074 2.0792 -0.2454
H -2.1423 0.5871 -0.8326
H 0.7525 -2.7177 0.3062
C 0.2445 -0.7944 -0.7639
H 0.0528 -3.5843 -1.4640
C 0.7602 1.6407 3.4966
H 0.7572 -0.4957 -2.8768
C -0.3695 -2.8527 -2.1497
H 0.1654 2.1591 -1.9818
H -1.2978 -1.5344 1.2165
C -1.1963 1.0833 -0.6286
H -1.4482 -1.0077 -2.1322
C 0.7749 -1.6381 0.4210
C 0.1542 1.6595 2.2690
C 0.7370 1.2002 0.9585
H 1.7499 1.2672 3.7062
H -0.9374 1.0917 -2.8270
O 1.0398 2.3983 0.2663
H 1.6597 0.6652 1.1931
C -0.9027 -1.6242 -1.4180
H -1.6310 -1.9377 -0.6731
C 0.7428 0.0342 -1.9316
H 1.7607 -1.3392 0.7680
C -0.2803 0.2366 0.2558
N -1.1454 2.5695 4.1484
C -0.3695 -0.9752 1.2580

## CC[C@]12CC[C@]1([C@@H](O)c1cnns1)CC[C@@H]2Br, C12H17BrN2OS

Rotational constants (GHz): 0.828, 0.177, 0.166

34
C12H17BrN2OS
H -1.1539 -1.4150 -1.4782
H 0.6499 0.8624 -2.1187
H 0.7820 -1.5922 -1.1397
C 0.9337 1.1213 0.9428
H -1.3376 2.5212 0.3012
H 0.3546 1.5717 1.7454
H -2.6307 -0.7725 -0.7636
H 0.6384 3.0689 -0.0560
C -0.9230 -1.1102 0.7064
C 0.2160 -0.0905 0.3374
C 0.0721 1.4480 -1.4149
C -3.1876 1.6586 -0.3185
C -0.8459 0.5968 -0.5629
H -0.6114 -2.1368 0.8854
H -3.1636 1.7923 -1.3980
H -3.8049 0.7905 -0.0945
C 1.8641 -1.9618 0.6161
C -1.5491 -0.7803 -0.6894
H 1.6547 -3.8804 -0.4076
Br -0.7309 2.8358 -2.5371
H -3.6826 2.5279 0.1128
C 1.2687 -0.9901 -0.3693
O 2.3189 -0.2311 -0.9611
H 1.9345 0.9192 1.3200
C 1.9944 -3.3159 0.4465
N 2.9624 -3.1964 2.4368
H 2.0031 2.1612 -0.6911
S 2.5536 -1.5898 2.1202
H 3.0127 -0.8441 -1.2157
N 2.6067 -3.9704 1.4750
C -1.7797 1.5280 0.2607
C 0.9911 2.0721 -0.3106
H -1.8540 1.1910 1.2940
H -1.5566 -0.7893 1.5262